Computed isomers (isolated molecules, 298.15 K)

**C9H9NO (±0.9 kJ/mol)**

| isomer | relative enthalpy (kJ/mol) |
| --- | --- |
| C#C[C@@H]1C=C[C@@H](C(N)=O)C=C1 | 2 |
| C#C[C@@H]1C=C[C@H](C(N)=O)C=C1 | 0 |

**C7H8N2O3 (±2 kJ/mol)**

| isomer | relative enthalpy (kJ/mol) |
| --- | --- |
| C/N=C(/Cc1ccco1)[N+](=O)[O-] | 397 |
| C=Cc1oc(CN)cc1[N+](=O)[O-] | 385 |
| CC#C/C=N\OC(=O)CC(N)=O | 251 |
| c1nc2c(o1)O[C@H]1NCOC[C@@H]21 | 210 |
| O=C(Oc1ncno1)C1CCC1 | 203 |
| CON(C(=O)O)c1ccncc1 | 152 |
| O=C(O)[C@H](NO)c1ccncc1 | 135 |
| CC(=O)Oc1nccc(CO)n1 | 0 |

**C4H7O4P (±1.7 kJ/mol)**

| isomer | relative enthalpy (kJ/mol) |
| --- | --- |
| CC(=O)OC[P@H]C(=O)O | 175 |
| C#CCCOP(=O)(O)O | 0 |

**C10H16O2 (±0.9 kJ/mol)**

| isomer | relative enthalpy (kJ/mol) |
| --- | --- |
| CC[C@H]1C=CCC[C@H]1OC(C)=O | 1 |
| CC[C@H]1C=CCC[C@@H]1OC(C)=O | 0 |

**C10H12BClO2 (±1 kJ/mol)**

| isomer | relative enthalpy (kJ/mol) |
| --- | --- |
| OB(O)[C@H]1CC[C@H]1c1ccc(Cl)cc1 | 3 |
| OB(O)[C@H]1CC[C@@H]1c1ccc(Cl)cc1 | 0 |

**C9H20Si (±1.9 kJ/mol)**

| isomer | relative enthalpy (kJ/mol) |
| --- | --- |
| CC(C)[C@H]1C[C@@H]1[Si](C)(C)C | 81 |
| CC(C)C/C=C/[Si](C)(C)C | 59 |
| CC(C)(C)/C=C/[Si](C)(C)C | 51 |
| C[Si](C)(C)C1CCCCC1 | 0 |